## Reaction energies (computed, gas phase, 298.15 K, from a machine-learned potential, ±0.7 kcal/mol)

reaction: type; reaction enthalpy (kcal/mol); ΔG (kcal/mol)
CC(=O)OOC(=O)CC(C)C + ClCl = CC(=O)OOC(=O)C(Cl)C(C)C + Cl: chlorination of a saturated carbon; -25.5; -24.7
CC(=O)OOC(=O)CC(C)C + [H][H] = CC(=O)O + CC(C)CC(=O)O: reduction of the peroxide with hydrogen; -79.0; -82.9
CC(=O)OOC(=O)CC(C)C + C = CCC + CCC(=O)OOC(C)=O: exchange of groups with methane; 5.0; 2.7
CC(=O)OOC(=O)CC(C)C + ClCl = CC(=O)OOC(=O)CC(C)(C)Cl + Cl: chlorination of a saturated carbon; -31.0; -29.9
COP(=O)(OC)C1CCCO1 + ClCl = COP(=O)(OC)C1(Cl)CCCO1 + Cl: chlorination of a saturated carbon; -31.5; -30.8
COP(=O)(OC)C1CCCO1 + ClCl = COP(=O)(OC)C1OCCC1Cl + Cl: chlorination of a saturated carbon; -30.1; -29.2
COP(=O)(OC)C1CCCO1 + O = CO + COP(=O)(O)C1CCCO1: hydrolysis of the phosphate; 3.0; 1.7
C=CN(C)CC(=O)OC + C = C=CN(C)CC + COC=O: exchange of groups with methane; 7.6; 5.5
C=CN(C)CC(=O)OC + O = C=CN(C)CC(=O)O + CO: hydrolysis of the C(=O)-O bond; 4.9; 3.5
C=CN(C)CC(=O)OC + C=CC=C = COC(=O)CN(C)C1CC=CCC1: Diels-Alder reaction with 1,3-butadiene; -33.2; -18.3
C=CN(C)CC(=O)OC + Br = COC(=O)CN(C)CCBr: addition of hydrogen bromide to the C=C bond; -10.7; 0.3